Computed conformers (gas phase, atoms numbered as in the SMILES, hydrogens last, ±0.4 kJ/mol)

CN(/C=C/P(C)C)Cc1ccc(Cl)cc1

conformer: shape | energy above the lowest (kJ/mol)
- 1: C1-N2-C3-C4 6°; C3-C4-P5-C6 131°; C1-N2-C8-C9 60°; N2-C8-C9-C10 49° | 0.00
- 2: C1-N2-C3-C4 6°; C3-C4-P5-C6 134°; C1-N2-C8-C9 62°; N2-C8-C9-C10 38° | 0.02
- 3: C1-N2-C3-C4 -9°; C3-C4-P5-C6 125°; C1-N2-C8-C9 67°; N2-C8-C9-C10 44° | 0.87
- 4: C1-N2-C3-C4 -162°; C3-C4-P5-C6 129°; C1-N2-C8-C9 70°; N2-C8-C9-C10 -144° | 3.78

COCCNC(=O)[C@@H](N)C(F)F

- 1: C1-O2-C3-C4 -177°; O2-C3-C4-N5 61°; C3-C4-N5-C6 113°; C4-N5-C6-O7 3°; N5-C6-C8-N9 15° | 0.00
- 2: C1-O2-C3-C4 -177°; O2-C3-C4-N5 63°; C3-C4-N5-C6 97°; C4-N5-C6-O7 5°; N5-C6-C8-N9 15° | 0.05
- 3: C1-O2-C3-C4 178°; O2-C3-C4-N5 -64°; C3-C4-N5-C6 -97°; C4-N5-C6-O7 -4°; N5-C6-C8-N9 11° | 0.53
- 4: C1-O2-C3-C4 81°; O2-C3-C4-N5 60°; C3-C4-N5-C6 96°; C4-N5-C6-O7 7°; N5-C6-C8-N9 15°; hydrogen bond N5-H···N9 2.16 Å | 7.44
- 5: C1-O2-C3-C4 83°; O2-C3-C4-N5 -177°; C3-C4-N5-C6 85°; C4-N5-C6-O7 1°; N5-C6-C8-N9 15° | 9.61

C=C[C@@H](COC)S/C=C/[S@@](C)=O

- 1: C1-C2-C3-C4 128°; C2-C3-C4-O5 61°; C3-C4-O5-C6 177°; C2-C3-S7-C8 71°; C3-S7-C8-C9 167° | 0.00
- 2: C1-C2-C3-C4 127°; C2-C3-C4-O5 63°; C3-C4-O5-C6 179°; C2-C3-S7-C8 71°; C3-S7-C8-C9 -176° | 0.61
- 3: C1-C2-C3-C4 132°; C2-C3-C4-O5 -52°; C3-C4-O5-C6 -68°; C2-C3-S7-C8 66°; C3-S7-C8-C9 170° | 3.65
- 4: C1-C2-C3-C4 127°; C2-C3-C4-O5 -66°; C3-C4-O5-C6 -178°; C2-C3-S7-C8 171°; C3-S7-C8-C9 164° | 3.72
- 5: C1-C2-C3-C4 -7°; C2-C3-C4-O5 -64°; C3-C4-O5-C6 -178°; C2-C3-S7-C8 -60°; C3-S7-C8-C9 -158° | 6.93

C=C[C@@H](COC)S/C=C/[S@](C)=O

- 1: C1-C2-C3-C4 127°; C2-C3-C4-O5 63°; C3-C4-O5-C6 179°; C2-C3-S7-C8 72°; C3-S7-C8-C9 -167° | 0.00
- 2: C1-C2-C3-C4 -3°; C2-C3-C4-O5 -68°; C3-C4-O5-C6 -176°; C2-C3-S7-C8 160°; C3-S7-C8-C9 180° | 4.14
- 3: C1-C2-C3-C4 122°; C2-C3-C4-O5 -62°; C3-C4-O5-C6 177°; C2-C3-S7-C8 -61°; C3-S7-C8-C9 -180° | 4.97
- 4: C1-C2-C3-C4 126°; C2-C3-C4-O5 62°; C3-C4-O5-C6 178°; C2-C3-S7-C8 70°; C3-S7-C8-C9 159° | 5.02
- 5: C1-C2-C3-C4 118°; C2-C3-C4-O5 178°; C3-C4-O5-C6 80°; C2-C3-S7-C8 167°; C3-S7-C8-C9 166° | 5.79

C=C[C@@H](COC)S/C=C\[S@@](C)=O

- 1: C1-C2-C3-C4 126°; C2-C3-C4-O5 61°; C3-C4-O5-C6 179°; C2-C3-S7-C8 69°; C3-S7-C8-C9 160° | 0.00
- 2: C1-C2-C3-C4 128°; C2-C3-C4-O5 -65°; C3-C4-O5-C6 180°; C2-C3-S7-C8 61°; C3-S7-C8-C9 160° | 1.90
- 3: C1-C2-C3-C4 123°; C2-C3-C4-O5 -180°; C3-C4-O5-C6 -180°; C2-C3-S7-C8 57°; C3-S7-C8-C9 165° | 2.33
- 4: C1-C2-C3-C4 118°; C2-C3-C4-O5 -175°; C3-C4-O5-C6 -175°; C2-C3-S7-C8 165°; C3-S7-C8-C9 167° | 3.73
- 5: C1-C2-C3-C4 119°; C2-C3-C4-O5 59°; C3-C4-O5-C6 -180°; C2-C3-S7-C8 -54°; C3-S7-C8-C9 159° | 5.20

O=[N+]([O-])c1ccc(C#CCc2ccncc2)cc1

- 1: O1-N2-C4-C5 0°; C9-C10-C11-C12 2° | 0.00
- 2: O1-N2-C4-C5 -179°; C9-C10-C11-C12 90° | 2.23
- 3: O1-N2-C4-C5 -1°; C9-C10-C11-C12 112° | 2.25
- 4: O1-N2-C4-C5 180°; C9-C10-C11-C12 106° | 2.74